Bond dissociation enthalpies, computed (gas phase, 298.15 K, some bonds left out, ±2 kJ/mol)

O=S(=O)(CO)NCc1ccccc1:

bond,radicals formed,bond dissociation enthalpy (kJ/mol)
C-S,O=[S](=O)NCc1ccccc1 + [CH2]O,293
C-O,[CH2]S(=O)(=O)NCc1ccccc1 + hydroxyl radical ([OH]),399
N-S,O=[S](=O)CO + [NH]Cc1ccccc1,312
C-N,[NH]S(=O)(=O)CO + benzyl radical ([CH2]c1ccccc1),325
C-C,[CH2]NS(=O)(=O)CO + phenyl radical ([c]1ccccc1),407
C-H,O=S(=O)([CH]O)NCc1ccccc1 + hydrogen atom ([H]),391
O-H,[O]CS(=O)(=O)NCc1ccccc1 + hydrogen atom ([H]),448
N-H,O=S(=O)(CO)[N]Cc1ccccc1 + hydrogen atom ([H]),427
C-H,O=S(=O)(CO)N[CH]c1ccccc1 + hydrogen atom ([H]),354
C-H,O=S(=O)(CO)NCc1[c]cccc1 + hydrogen atom ([H]),470
C-H,O=S(=O)(CO)NCc1c[c]ccc1 + hydrogen atom ([H]),472
C-H,O=S(=O)(CO)NCc1cc[c]cc1 + hydrogen atom ([H]),468

COc1ccc(F)[nH]1:

bond,radicals formed,bond dissociation enthalpy (kJ/mol)
C-O,methyl radical ([CH3]) + [O]c1ccc(F)[nH]1,186
C-O,methoxy radical (C[O]) + Fc1cc[c][nH]1,447
C-F,COc1cc[c][nH]1 + fluorine atom ([F]),538
C-H,[CH2]Oc1ccc(F)[nH]1 + hydrogen atom ([H]),412
C-H,COc1[c]cc(F)[nH]1 + hydrogen atom ([H]),504
C-H,COc1c[c]c(F)[nH]1 + hydrogen atom ([H]),507
N-H,COC1=CC=C(F)[N]1 + hydrogen atom ([H]),303

CC(=O)NCC#CCOC(C)=O:

bond,radicals formed,bond dissociation enthalpy (kJ/mol)
C-C,methyl radical ([CH3]) + CC(=O)OCC#CCN[C]=O,371
C-N,acetyl radical (C[C]=O) + CC(=O)OCC#CC[NH],405
C-N,CC([NH])=O + [CH2]C#CCOC(C)=O,347
C-C,[CH2]NC(C)=O + [C]#CCOC(C)=O,492
C-C,[C]#CCNC(C)=O + [CH2]OC(C)=O,511
C-O,[CH2]C#CCNC(C)=O + CC([O])=O,314
C-O,CC(=O)NCC#CC[O] + acetyl radical (C[C]=O),421
C-C,CC(=O)NCC#CCO[C]=O + methyl radical ([CH3]),397
C-H,[CH2]C(=O)NCC#CCOC(C)=O + hydrogen atom ([H]),412
N-H,CC(=O)[N]CC#CCOC(C)=O + hydrogen atom ([H]),456
C-H,CC(=O)N[CH]C#CCOC(C)=O + hydrogen atom ([H]),342
C-H,CC(=O)NCC#C[CH]OC(C)=O + hydrogen atom ([H]),368
C-H,[CH2]C(=O)OCC#CCNC(C)=O + hydrogen atom ([H]),412

NCC(=O)OCCC(=O)O:

bond,radicals formed,bond dissociation enthalpy (kJ/mol)
C-N,amino radical ([NH2]) + [CH2]C(=O)OCCC(=O)O,345
C-C,[CH2]N + O=[C]OCCC(=O)O,365
C-O,NC[C]=O + [O]CCC(=O)O,417
C-C,[CH2]OC(=O)CN + [CH2]C(=O)O,359
C-C,[CH2]COC(=O)CN + O=[C]O,391
C-O,NCC(=O)OCC[C]=O + hydroxyl radical ([OH]),460
N-H,[NH]CC(=O)OCCC(=O)O + hydrogen atom ([H]),421
C-H,N[CH]C(=O)OCCC(=O)O + hydrogen atom ([H]),337
C-H,NCC(=O)O[CH]CC(=O)O + hydrogen atom ([H]),414
C-H,NCC(=O)OC[CH]C(=O)O + hydrogen atom ([H]),402
O-H,NCC(=O)OCCC([O])=O + hydrogen atom ([H]),461

C#CCCC[N+](=O)[O-]:

bond,radicals formed,bond dissociation enthalpy (kJ/mol)
C-C,[C]#C + [CH2]CC[N+](=O)[O-],525
C-C,C#C[CH2] + [CH2]C[N+](=O)[O-],336
C-C,C#CC[CH2] + [CH2][N+](=O)[O-],384
C-H,[C]#CCCC[N+](=O)[O-] + hydrogen atom ([H]),558
C-H,C#C[CH]CC[N+](=O)[O-] + hydrogen atom ([H]),376
C-H,C#CC[CH]C[N+](=O)[O-] + hydrogen atom ([H]),419
C-H,C#CCC[CH][N+](=O)[O-] + hydrogen atom ([H]),406
C-N,C#CCC[CH2] + O=[N+][O-],261

CS(=O)(=O)c1cc(C#N)ccn1:

bond,radicals formed,bond dissociation enthalpy (kJ/mol)
C-S,methyl radical ([CH3]) + N#Cc1ccnc([S](=O)=O)c1,308
C-S,C[S](=O)=O + N#Cc1c[c]ncc1,315
C-C,CS(=O)(=O)c1c[c]ccn1 + [C]#N,541
C-H,[CH2]S(=O)(=O)c1cc(C#N)ccn1 + hydrogen atom ([H]),439
C-H,CS(=O)(=O)c1[c]c(C#N)ccn1 + hydrogen atom ([H]),493
C-H,CS(=O)(=O)c1cc(C#N)[c]cn1 + hydrogen atom ([H]),484
C-H,CS(=O)(=O)c1cc(C#N)c[c]n1 + hydrogen atom ([H]),458

CC(=O)NCCCCON=O:

bond,radicals formed,bond dissociation enthalpy (kJ/mol)
C-C,methyl radical ([CH3]) + O=[C]NCCCCON=O,371
C-N,acetyl radical (C[C]=O) + [NH]CCCCON=O,406
C-N,CC([NH])=O + [CH2]CCCON=O,407
C-C,[CH2]NC(C)=O + [CH2]CCON=O,355
C-C,[CH2]CNC(C)=O + [CH2]CON=O,387
C-C,[CH2]CCNC(C)=O + [CH2]ON=O,374
C-O,[CH2]CCCNC(C)=O + [O]N=O,258
N-O,CC(=O)NCCCC[O] + [N]=O,179
C-H,[CH2]C(=O)NCCCCON=O + hydrogen atom ([H]),412
N-H,CC(=O)[N]CCCCON=O + hydrogen atom ([H]),450
C-H,CC(=O)N[CH]CCCON=O + hydrogen atom ([H]),397
C-H,CC(=O)NC[CH]CCON=O + hydrogen atom ([H]),416
C-H,CC(=O)NCC[CH]CON=O + hydrogen atom ([H]),419
C-H,CC(=O)NCCC[CH]ON=O + hydrogen atom ([H]),406